# Computed conformers (gas phase, atoms numbered as in the SMILES, hydrogens last, from a machine-learned potential, ±0.004 eV)

## C#C[C@]1(N(C)/C(N)=N\O)O[C@@H]1C(=O)Nc1c[nH]c(C(=O)OC)c1

conformer: shape | ΔE (eV)
1: C2-C3-N4-C5 -66°; C3-N4-C6-N7 143°; N4-C6-N7-H28 178°; C6-N8-O9-H30 161°; O10-C11-C12-O13 177°; hydrogen bond N14-H···O10 2.21 Å | 0.000
2: C2-C3-N4-C5 -48°; C3-N4-C6-N7 153°; N4-C6-N7-H28 180°; C6-N8-O9-H30 139°; O10-C11-C12-O13 -175°; hydrogen bond N14-H···O10 2.22 Å | 0.073
3: C2-C3-N4-C5 -36°; C3-N4-C6-N7 -46°; N4-C6-N7-H28 175°; C6-N8-O9-H30 -14°; O10-C11-C12-O13 -170° | 0.195
4: C2-C3-N4-C5 -69°; C3-N4-C6-N7 126°; N4-C6-N7-H28 178°; C6-N8-O9-H30 -26°; O10-C11-C12-O13 21°; hydrogen bond N14-H···O9 2.15 Å | 0.232

## C#C[C@]1(N(C)C)CC[C@H]2CC[C@H]([Si](C)(C)C)[C@H]2[C@H]1N(C)C

1: C2-C3-N4-C5 60°; C11-C12-Si13-C14 177°; C17-C18-N19-C20 62°; C2 on C3 axial; N4 on C3 equatorial; C10 on C9 axial; C12 on C17 equatorial; N19 on C18 axial | 0.000
2: C2-C3-N4-C5 -162°; C11-C12-Si13-C14 57°; C17-C18-N19-C20 -92°; C2 on C3 axial; N4 on C3 equatorial; C10 on C9 axial; C12 on C17 equatorial; N19 on C18 axial | 0.039
3: C2-C3-N4-C5 64°; C11-C12-Si13-C14 -69°; C17-C18-N19-C20 -119° | 0.206
4: C2-C3-N4-C5 176°; C11-C12-Si13-C14 -50°; C17-C18-N19-C20 -167° | 0.209
5: C2-C3-N4-C5 -57°; C11-C12-Si13-C14 46°; C17-C18-N19-C20 -167° | 0.218